# Computed geometry of O=C1O[C@H](Cc2ccccc2)C[C@H]1F, C11H11FO2 (isolated molecules, Å, at the energy minimum)

Rotational constants (GHz): 1.063, 0.561, 0.529

25
C11H11FO2
H -2.4528 0.4030 0.7968
C 0.4775 2.4783 -1.0066
H -0.0183 -1.0783 3.0556
H -0.9816 2.2820 0.5529
C 0.8813 -2.1165 0.5322
C 1.1038 1.8609 -2.0840
C -0.2328 -0.1120 -1.7193
H -0.5059 -1.1212 -1.9973
H 1.2186 0.0834 -3.2831
C -0.8526 0.4902 -0.6222
C -1.8265 -0.2823 0.2223
O 1.6432 -2.8653 0.0036
C -1.1437 -1.2245 1.2122
C 1.2165 -0.8688 1.3462
H -1.9043 -1.7216 1.8106
H -0.2439 0.4842 2.2490
C -0.0681 -0.5762 2.0905
H 0.7446 3.4883 -0.7297
F 2.2682 -1.1269 2.1924
H 1.5149 -0.0719 0.6651
C -0.4947 1.7957 -0.2833
O -0.4630 -2.2716 0.4882
H -2.4855 -0.8824 -0.4058
C 0.7413 0.5670 -2.4428
H 1.8641 2.3864 -2.6437